# Proton affinities, computed (isolated molecules, 298.15 K, from a machine-learned potential, ±0.6 kcal/mol)

## COCc1cccc(OO)c1

ion formed	atom	proton affinity (kcal/mol)
C[OH+]Cc1cccc(OO)c1	O	198.7
COCc1cccc([OH+]O)c1	O	180.1

## COOc1cccc(C)c1

ion formed	atom	proton affinity (kcal/mol)
CO[OH+]c1cccc(C)c1	O	184.1

## COOc1cccc(CC(=O)OC)c1

ion formed	atom	proton affinity (kcal/mol)
COOc1cccc(CC(=[OH+])OC)c1	O	206.5
COOc1cccc(CC(=O)[OH+]C)c1	O	188.3
CO[OH+]c1cccc(CC(=O)OC)c1	O	185.5

## COOc1cccc(CC2CC2)c1

ion formed	atom	proton affinity (kcal/mol)
CO[OH+]c1cccc(CC2CC2)c1	O	185.2

## COOc1cccc(COC(C)=O)c1

ion formed	atom	proton affinity (kcal/mol)
COOc1cccc(COC(C)=[OH+])c1	O	205.0
CO[OH+]c1cccc(COC(C)=O)c1	O	185.4
COOc1cccc(C[OH+]C(C)=O)c1	O	185.1

## COP(=O)(OC)Oc1cccc(CCl)c1

ion formed	atom	proton affinity (kcal/mol)
COP(=[OH+])(OC)Oc1cccc(CCl)c1	O	212.4
COP(=O)(Oc1cccc(CCl)c1)[OH+]C	O	185.1
COP(=O)(OC)[OH+]c1cccc(CCl)c1	O	183.1

## COP(=O)(OC)Oc1cccc(CF)c1

ion formed	atom	proton affinity (kcal/mol)
COP(=[OH+])(OC)Oc1cccc(CF)c1	O	212.7
COP(=O)(Oc1cccc(CF)c1)[OH+]C	O	183.7
COP(=O)(OC)[OH+]c1cccc(CF)c1	O	183.3

## COP(=O)(OC)Oc1cccc(CSC)c1

ion formed	atom	proton affinity (kcal/mol)
COP(=[OH+])(OC)Oc1cccc(CSC)c1	O	213.7
COP(=O)(OC)Oc1cccc(C[SH+]C)c1	S	212.7
COP(=O)(Oc1cccc(CSC)c1)[OH+]C	O	188.2
COP(=O)(OC)[OH+]c1cccc(CSC)c1	O	184.5

## COP(=O)(OC)Oc1cccc(C[N+](=O)[O-])c1

ion formed	atom	proton affinity (kcal/mol)
COP(=[OH+])(OC)Oc1cccc(C[N+](=O)[O-])c1	O	211.4
COP(=O)(Oc1cccc(C[N+](=O)[O-])c1)[OH+]C	O	189.3
COP(=O)(OC)[OH+]c1cccc(C[N+](=O)[O-])c1	O	180.9

## COP(=O)(OC)c1cccc(C)c1

ion formed	atom	proton affinity (kcal/mol)
COP(=[OH+])(OC)c1cccc(C)c1	O	218.2
COP(=O)([OH+]C)c1cccc(C)c1	O	189.8

## COP(=O)(OC)c1cccc(CC(=O)O)c1

ion formed	atom	proton affinity (kcal/mol)
COP(=[OH+])(OC)c1cccc(CC(=O)O)c1	O	219.2
COP(=O)(OC)c1cccc(CC(O)=[OH+])c1	O	198.7
COP(=O)([OH+]C)c1cccc(CC(=O)O)c1	O	193.8

## COP(=O)(OC)c1cccc(CCN)c1

ion formed	atom	proton affinity (kcal/mol)
COP(=O)(OC)c1cccc(CC[NH3+])c1	N	227.6
COP(=[OH+])(OC)c1cccc(CCN)c1	O	220.0
COP(=O)([OH+]C)c1cccc(CCN)c1	O	190.8